Relaxed molecules: calculated positions (Å); atoms in the order of the SMILES, hydrogens last

atom x y z
C1 2.319 1.023 -2.999
C2 1.760 1.149 -1.799
C3 0.465 0.500 -1.439
O4 0.684 -0.197 -0.190
C5 -0.142 -1.221 0.073
O6 -0.958 -1.663 -0.692
C7 0.087 -1.731 1.468
C8 -0.588 -0.825 2.488
C9 -0.384 -1.199 3.930
O10 -1.250 0.129 2.147
C11 -0.634 1.507 -1.222
C12 -2.007 1.206 -1.611
O13 -1.176 2.054 -2.420
H14 3.237 1.535 -3.247
H15 1.864 0.411 -3.765
H16 2.213 1.769 -1.035
H17 0.158 -0.212 -2.204
H18 1.154 -1.777 1.689
H19 -0.328 -2.733 1.557
H20 -0.718 -2.222 4.102
H21 -0.934 -0.516 4.569
H22 0.679 -1.160 4.172
H23 -0.456 2.223 -0.427
H24 -2.224 0.236 -2.037
H25 -2.820 1.714 -1.110

Bonds of each atom but hydrogen, with their lengths:
C1: C2 1.330, H14 1.080, H15 1.081
C2: C1 1.330, C3 1.493, H16 1.083
C3: C2 1.493, O4 1.447, C11 1.506, H17 1.089
O4: C3 1.447, C5 1.342
C5: O4 1.342, O6 1.203, C7 1.503
O6: C5 1.203
C7: C5 1.503, C8 1.522, H18 1.091, H19 1.088
C8: C7 1.522, C9 1.504, O10 1.210
C9: C8 1.504, H20 1.090, H21 1.085, H22 1.091
O10: C8 1.210
C11: C3 1.506, C12 1.458, O13 1.424, H23 1.085
C12: C11 1.458, O13 1.437, H24 1.081, H25 1.082
O13: C11 1.424, C12 1.437

Double bonds: C1=C2, C5=O6, C8=O10

SMILES: C=C[C@@H](OC(=O)CC(C)=O)[C@@H]1CO1

---

atom x y z
C1 1.120 4.604 -0.451
O2 0.342 3.491 -0.897
C3 0.730 2.320 -0.391
O4 1.656 2.187 0.373
N5 -0.093 1.299 -0.917
C6 -0.035 0.198 -0.259
C7 -0.783 -0.960 -0.673
C8 -0.708 -2.101 0.037
S9 -1.557 -3.552 -0.369
C10 -0.999 -4.632 0.960
H11 1.062 4.701 0.630
H12 2.160 4.476 -0.741
H13 0.690 5.472 -0.938
H14 0.591 0.113 0.633
H15 -1.392 -0.875 -1.563
H16 -0.084 -2.145 0.924
H17 0.081 -4.753 0.928
H18 -1.312 -4.248 1.926
H19 -1.469 -5.597 0.789

Bonds of each atom but hydrogen, with their lengths:
C1: O2 1.429, H11 1.087, H12 1.087, H13 1.084
O2: C1 1.429, C3 1.333
C3: O2 1.333, O4 1.208, N5 1.413
O4: C3 1.208
N5: C3 1.413, C6 1.284
C6: N5 1.284, C7 1.439, H14 1.093
C7: C6 1.439, C8 1.346, H15 1.082
C8: C7 1.346, S9 1.729, H16 1.085
S9: C8 1.729, C10 1.801
C10: S9 1.801, H17 1.087, H18 1.086, H19 1.087

Double bonds: C3=O4, N5=C6, C7=C8

SMILES: COC(=O)/N=C/C=C/SC

---

atom x y z
C1 2.032 1.698 -1.150
C2 1.487 1.780 0.241
O3 0.595 2.497 0.607
O4 2.123 0.908 1.056
C5 1.587 0.807 2.369
C6 0.334 -0.043 2.439
S7 -0.332 -0.453 3.867
O8 -0.096 -0.369 1.238
C9 -1.303 -1.145 1.121
C10 -1.613 -1.268 -0.346
C11 -0.507 -1.747 -1.314
C12 -1.044 -0.734 -2.351
C13 -1.749 0.016 -1.197
H14 1.618 2.500 -1.750
H15 3.118 1.747 -1.136
H16 1.749 0.735 -1.578
H17 1.350 1.792 2.765
H18 2.358 0.345 2.977
H19 -1.132 -2.113 1.594
H20 -2.094 -0.632 1.669
H21 -2.504 -1.889 -0.450
H22 0.476 -1.457 -0.946
H23 -0.493 -2.801 -1.585
H24 -0.317 -0.183 -2.943
H25 -1.765 -1.199 -3.021
H26 -2.751 0.396 -1.375
H27 -1.128 0.816 -0.798

Bonds of each atom but hydrogen, with their lengths:
C1: C2 1.496, H14 1.084, H15 1.087, H16 1.091
C2: C1 1.496, O3 1.202, O4 1.352
O3: C2 1.202
O4: C2 1.352, C5 1.422
C5: O4 1.422, C6 1.516, H17 1.088, H18 1.085
C6: C5 1.516, S7 1.628, O8 1.317
S7: C6 1.628
O8: C6 1.317, C9 1.440
C9: O8 1.440, C10 1.504, H19 1.091, H20 1.090
C10: C9 1.504, C11 1.546, C13 1.546, H21 1.091
C11: C10 1.546, C12 1.546, H22 1.089, H23 1.088
C12: C11 1.546, C13 1.546, H24 1.087, H25 1.089
C13: C10 1.546, C12 1.546, H26 1.086, H27 1.089

Double bonds: C2=O3, C6=S7

SMILES: CC(=O)OCC(=S)OCC1CCC1

---

atom x y z
N1 3.784 -2.825 3.511
C2 2.953 -2.147 3.075
C3 1.923 -1.306 2.538
C4 2.134 0.069 2.428
C5 1.132 0.877 1.912
C6 -0.086 0.328 1.509
C7 -1.157 1.226 0.931
C8 -0.815 1.536 -0.506
O9 -0.243 2.539 -0.863
C10 -1.190 0.471 -1.549
O11 -1.808 -0.511 -1.212
C12 -0.725 0.731 -2.956
C13 -1.370 -0.204 -3.943
F14 -0.795 -0.035 -5.161
F15 -2.685 0.109 -4.072
C16 -0.284 -1.048 1.613
C17 0.712 -1.865 2.129
H18 3.074 0.495 2.746
H19 1.293 1.943 1.824
H20 -1.192 2.171 1.468
H21 -2.124 0.731 0.979
H22 -0.931 1.764 -3.236
H23 0.359 0.609 -2.988
H24 -1.301 -1.254 -3.672
H25 -1.220 -1.478 1.284
H26 0.558 -2.931 2.216

Bonds of each atom but hydrogen, with their lengths:
N1: C2 1.158
C2: N1 1.158, C3 1.434
C3: C2 1.434, C4 1.395, C17 1.395
C4: C3 1.395, C5 1.387, H18 1.080
C5: C4 1.387, C6 1.395, H19 1.082
C6: C5 1.395, C7 1.512, C16 1.394
C7: C6 1.512, C8 1.509, H20 1.087, H21 1.087
C8: C7 1.509, O9 1.209, C10 1.537
O9: C8 1.209
C10: C8 1.537, O11 1.208, C12 1.504
O11: C10 1.208
C12: C10 1.504, C13 1.505, H22 1.090, H23 1.091
C13: C12 1.505, F14 1.357, F15 1.358, H24 1.087
F14: C13 1.357
F15: C13 1.358
C16: C6 1.394, C17 1.388, H25 1.081
C17: C3 1.395, C16 1.388, H26 1.081

Double bonds: C8=O9, C10=O11
Triple bond: N1#C2
Aromatic bonds: C3:C4, C3:C17, C4:C5, C5:C6, C6:C16, C16:C17

SMILES: N#Cc1ccc(CC(=O)C(=O)CC(F)F)cc1

---

atom x y z
C1 4.724 0.453 -2.941
O2 3.769 -0.520 -2.563
C3 2.726 -0.096 -1.808
C4 1.804 -1.081 -1.437
C5 0.708 -0.755 -0.668
C6 0.490 0.565 -0.238
C7 -0.647 0.959 0.582
C8 -1.622 0.163 1.061
C9 -2.694 0.705 1.870
N10 -3.684 0.077 2.403
S11 -3.820 -1.592 2.175
C12 -5.310 -1.828 3.138
C13 1.418 1.531 -0.620
C14 2.532 1.219 -1.398
H15 5.474 -0.072 -3.520
H16 4.270 1.234 -3.553
H17 5.192 0.905 -2.065
H18 1.973 -2.095 -1.769
H19 0.011 -1.536 -0.395
H20 -0.700 2.017 0.828
H21 -1.628 -0.900 0.855
H22 -2.671 1.775 2.059
H23 -5.140 -1.542 4.171
H24 -6.127 -1.251 2.714
H25 -5.546 -2.889 3.085
H26 1.272 2.555 -0.302
H27 3.225 2.000 -1.668

Bonds of each atom but hydrogen, with their lengths:
C1: O2 1.415, H15 1.083, H16 1.091, H17 1.091
O2: C1 1.415, C3 1.356
C3: O2 1.356, C4 1.399, C14 1.391
C4: C3 1.399, C5 1.378, H18 1.080
C5: C4 1.378, C6 1.405, H19 1.082
C6: C5 1.405, C7 1.456, C13 1.393
C7: C6 1.456, C8 1.347, H20 1.088
C8: C7 1.347, C9 1.448, H21 1.083
C9: C8 1.448, N10 1.288, H22 1.087
N10: C9 1.288, S11 1.690
S11: N10 1.690, C12 1.790
C12: S11 1.790, H23 1.085, H24 1.086, H25 1.088
C13: C6 1.393, C14 1.394, H26 1.082
C14: C3 1.391, C13 1.394, H27 1.078

Double bonds: C7=C8, C9=N10
Aromatic bonds: C3:C4, C3:C14, C4:C5, C5:C6, C6:C13, C13:C14

SMILES: COc1ccc(/C=C/C=N\SC)cc1

---

atom x y z
C1 3.739 -1.757 -1.959
C2 2.651 -1.038 -1.305
C3 1.752 -0.442 -0.761
C4 0.688 0.266 -0.117
C5 0.939 1.457 0.571
C6 -0.101 2.137 1.189
C7 -1.398 1.642 1.128
C8 -1.660 0.457 0.443
C9 -3.069 -0.086 0.375
C10 -3.390 -0.941 1.522
N11 -3.638 -1.615 2.427
C12 -0.620 -0.227 -0.173
H13 4.619 -1.785 -1.320
H14 4.013 -1.271 -2.894
H15 3.444 -2.781 -2.180
H16 1.948 1.840 0.612
H17 0.099 3.057 1.718
H18 -2.207 2.176 1.609
H19 -3.791 0.729 0.350
H20 -3.208 -0.673 -0.533
H21 -0.813 -1.148 -0.704

Bonds of each atom but hydrogen, with their lengths:
C1: C2 1.459, H13 1.088, H14 1.089, H15 1.088
C2: C1 1.459, C3 1.208
C3: C2 1.208, C4 1.431
C4: C3 1.431, C5 1.398, C12 1.399
C5: C4 1.398, C6 1.388, H16 1.080
C6: C5 1.388, C7 1.390, H17 1.080
C7: C6 1.390, C8 1.394, H18 1.082
C8: C7 1.394, C9 1.512, C12 1.389
C9: C8 1.512, C10 1.466, H19 1.089, H20 1.090
C10: C9 1.466, N11 1.155
N11: C10 1.155
C12: C4 1.399, C8 1.389, H21 1.080

Triple bonds: C2#C3, C10#N11
Aromatic bonds: C4:C5, C4:C12, C5:C6, C6:C7, C7:C8, C8:C12

SMILES: CC#Cc1cccc(CC#N)c1